**Computed conformers of CCC[C@H](C)c1[nH]ncc1/C=N/c1nnno1 (gas phase, atoms numbered as in the SMILES, hydrogens last, ±0.4 kJ/mol)**

conformer: shape | ΔE (kJ/mol)
1: C1-C2-C3-C4 63°; C2-C3-C4-C5 -179°; C3-C4-C6-N7 57°; C9-C10-C11-N12 -180°; C11-N12-C13-N14 20° | 0.0
2: C1-C2-C3-C4 178°; C2-C3-C4-C5 -177°; C3-C4-C6-N7 77°; C9-C10-C11-N12 -179°; C11-N12-C13-N14 -4° | 0.4
3: C1-C2-C3-C4 178°; C2-C3-C4-C5 -177°; C3-C4-C6-N7 -116°; C9-C10-C11-N12 1°; C11-N12-C13-N14 -15° | 3.3
4: C1-C2-C3-C4 63°; C2-C3-C4-C5 -180°; C3-C4-C6-N7 -117°; C9-C10-C11-N12 -1°; C11-N12-C13-N14 10° | 5.5
5: C1-C2-C3-C4 -59°; C2-C3-C4-C5 -61°; C3-C4-C6-N7 61°; C9-C10-C11-N12 180°; C11-N12-C13-N14 -3° | 5.6